# Geometry (computed, gas phase, Å, at the energy minimum)

## FCC[C@H](Br)c1ccc(C(F)(F)F)cc1, C10H9BrF4

24
C10H9BrF4
F -1.19 -1.76 3.84
C -0.31 -0.69 3.91
C -0.22 -0.04 2.55
C 0.26 -0.99 1.46
Br 2.11 -1.55 1.84
C 0.19 -0.41 0.08
C -0.59 -1.04 -0.89
C -0.70 -0.50 -2.17
C -0.02 0.67 -2.47
C -0.08 1.24 -3.86
F 1.00 0.91 -4.58
F -1.15 0.80 -4.54
F -0.14 2.58 -3.84
C 0.76 1.31 -1.51
C 0.86 0.77 -0.24
H 0.65 -1.07 4.23
H -0.70 0.01 4.65
H -1.21 0.31 2.26
H 0.44 0.83 2.61
H -0.31 -1.92 1.51
H -1.12 -1.95 -0.64
H -1.30 -0.99 -2.91
H 1.29 2.22 -1.76
H 1.49 1.25 0.50

Rotational constants (GHz): 0.984, 0.179, 0.166

## Fc1ccc([C@H](Br)CCl)cc1, C8H7BrClF

18
C8H7BrClF
F 2.38 -0.72 -3.02
C 1.65 -0.44 -1.93
C 1.74 0.82 -1.36
C 0.97 1.10 -0.24
C 0.14 0.13 0.31
C -0.70 0.47 1.51
Br -0.09 -0.55 3.08
C -2.18 0.17 1.37
Cl -2.87 1.17 0.06
C 0.08 -1.14 -0.27
C 0.83 -1.43 -1.40
H 2.39 1.56 -1.81
H 1.02 2.08 0.21
H -0.55 1.51 1.79
H -2.35 -0.87 1.12
H -2.71 0.43 2.28
H -0.55 -1.90 0.16
H 0.80 -2.40 -1.87

Rotational constants (GHz): 0.874, 0.416, 0.316

## Fc1ccc(C[C@H](F)Br)cc1, C8H7BrF2

18
C8H7BrF2
F 0.92 -3.47 1.60
C 0.55 -2.34 0.97
C 1.27 -1.92 -0.13
C 0.88 -0.76 -0.77
C -0.22 -0.02 -0.32
C -0.62 1.25 -1.01
C -0.05 2.47 -0.31
F -0.57 2.58 0.95
Br -0.49 4.09 -1.29
C -0.92 -0.47 0.80
C -0.54 -1.64 1.45
H 2.11 -2.51 -0.47
H 1.43 -0.42 -1.64
H -0.25 1.26 -2.04
H -1.70 1.36 -1.05
H 1.03 2.45 -0.23
H -1.76 0.09 1.16
H -1.07 -2.00 2.32

Rotational constants (GHz): 3.052, 0.271, 0.258

## N#C[C@H](Br)CO, C3H4BrNO

10
C3H4BrNO
N -2.26 1.58 0.85
C -1.55 0.74 0.50
C -0.62 -0.28 0.03
Br -0.37 -1.62 1.42
C 0.73 0.34 -0.34
O 1.60 -0.61 -0.89
H -1.04 -0.81 -0.82
H 0.56 1.09 -1.11
H 1.15 0.83 0.54
H 1.82 -1.25 -0.20

Rotational constants (GHz): 2.449, 2.050, 1.159

## N#CC[C@H](Br)CCF, C5H7BrFN

15
C5H7BrFN
N 2.24 -0.81 2.26
C 1.20 -1.06 1.80
C -0.10 -1.33 1.20
C -0.60 -0.14 0.39
Br -2.39 -0.59 -0.25
C 0.31 0.21 -0.77
C -0.11 1.46 -1.51
F -0.11 2.53 -0.63
H -0.81 -1.58 1.99
H -0.01 -2.21 0.55
H -0.75 0.72 1.04
H 1.31 0.36 -0.37
H 0.35 -0.62 -1.47
H -1.12 1.37 -1.91
H 0.59 1.68 -2.31

Rotational constants (GHz): 1.439, 0.964, 0.622

## N#CC[C@H](Br)Cc1ccc(F)cc1, C10H9BrFN

22
C10H9BrFN
N 1.61 2.59 -2.01
C 1.44 2.31 -0.90
C 1.20 1.91 0.48
C 1.84 0.56 0.82
Br 3.78 0.76 0.85
C 1.46 -0.56 -0.14
C -0.03 -0.77 -0.16
C -0.67 -1.41 0.90
C -2.05 -1.58 0.91
C -2.78 -1.09 -0.16
F -4.11 -1.25 -0.15
C -2.19 -0.45 -1.23
C -0.80 -0.30 -1.22
H 0.12 1.83 0.63
H 1.58 2.68 1.15
H 1.57 0.31 1.84
H 1.82 -0.31 -1.14
H 1.97 -1.47 0.18
H -0.08 -1.80 1.72
H -2.56 -2.08 1.73
H -2.79 -0.09 -2.04
H -0.32 0.20 -2.05

Rotational constants (GHz): 1.342, 0.264, 0.234